Conformers (calculated, gas phase, atoms numbered as in the SMILES, hydrogens last, ±0.1 kcal/mol)

**O=C(O)[C@H]1CC[C@H]1S**

| conformer | shape | ΔE (kcal/mol) |
| --- | --- | --- |
| 1 | O1-C2-O3-H9 -1°; O1-C2-C4-C5 -34°; C6-C7-S8-H16 48° | 0.00 |
| 2 | O1-C2-O3-H9 -3°; O1-C2-C4-C5 -14°; C6-C7-S8-H16 -177° | 0.95 |
| 3 | O1-C2-O3-H9 0°; O1-C2-C4-C5 -153°; C6-C7-S8-H16 164° | 1.12 |
| 4 | O1-C2-O3-H9 0°; O1-C2-C4-C5 141°; C6-C7-S8-H16 48° | 1.48 |
| 5 | O1-C2-O3-H9 3°; O1-C2-C4-C5 158°; C6-C7-S8-H16 -178° | 1.94 |

**O=C(O)[C@H]1CC[C@@H]1S**

| conformer | shape | ΔE (kcal/mol) |
| --- | --- | --- |
| 1 | O1-C2-O3-H9 0°; O1-C2-C4-C5 -54°; C6-C7-S8-H16 -51° | 0.00 |
| 2 | O1-C2-O3-H9 1°; O1-C2-C4-C5 -97°; C6-C7-S8-H16 172° | 0.20 |
| 3 | O1-C2-O3-H9 0°; O1-C2-C4-C5 -61°; C6-C7-S8-H16 87° | 0.89 |
| 4 | O1-C2-O3-H9 1°; O1-C2-C4-C5 -84°; C6-C7-S8-H16 -170° | 1.84 |
| 5 | O1-C2-O3-H9 1°; O1-C2-C4-C5 -87°; C6-C7-S8-H16 67° | 2.09 |

**O=C(O)C[C@H]1CC[C@H]1F**

| conformer | shape | ΔE (kcal/mol) |
| --- | --- | --- |
| 1 | O1-C2-O3-H10 0°; O1-C2-C4-C5 2°; C2-C4-C5-C6 76° | 0.00 |
| 2 | O1-C2-O3-H10 0°; O1-C2-C4-C5 -4°; C2-C4-C5-C6 -174° | 0.38 |
| 3 | O1-C2-O3-H10 -1°; O1-C2-C4-C5 151°; C2-C4-C5-C6 -168° | 1.13 |
| 4 | O1-C2-O3-H10 -1°; O1-C2-C4-C5 174°; C2-C4-C5-C6 -173° | 2.01 |
| 5 | O1-C2-O3-H10 0°; O1-C2-C4-C5 38°; C2-C4-C5-C6 -51° | 2.25 |

**O=C(O)C[C@H]1CC[C@@H]1F**

| conformer | shape | ΔE (kcal/mol) |
| --- | --- | --- |
| 1 | O1-C2-O3-H10 0°; O1-C2-C4-C5 3°; C2-C4-C5-C6 69° | 0.00 |
| 2 | O1-C2-O3-H10 -1°; O1-C2-C4-C5 -5°; C2-C4-C5-C6 -54° | 0.26 |
| 3 | O1-C2-O3-H10 0°; O1-C2-C4-C5 -112°; C2-C4-C5-C6 65° | 0.73 |
| 4 | O1-C2-O3-H10 -2°; O1-C2-C4-C5 110°; C2-C4-C5-C6 -170° | 1.05 |
| 5 | O1-C2-O3-H10 0°; O1-C2-C4-C5 89°; C2-C4-C5-C6 -50° | 1.20 |

**O=C(O)C[C@H]1CC[C@H]1O**

| conformer | shape | ΔE (kcal/mol) |
| --- | --- | --- |
| 1 | O1-C2-O3-H10 0°; O1-C2-C4-C5 65°; C2-C4-C5-C6 -166°; C7-C8-O9-H19 171°; hydrogen bond O9-H···O1 2.07 Å | 0.00 |
| 2 | O1-C2-O3-H10 0°; O1-C2-C4-C5 -72°; C2-C4-C5-C6 -42°; C7-C8-O9-H19 48°; hydrogen bond O9-H···O1 1.97 Å | 0.56 |
| 3 | O1-C2-O3-H10 0°; O1-C2-C4-C5 -7°; C2-C4-C5-C6 -174°; C7-C8-O9-H19 -77° | 2.03 |
| 4 | O1-C2-O3-H10 0°; O1-C2-C4-C5 -160°; C2-C4-C5-C6 178°; C7-C8-O9-H19 167° | 2.06 |
| 5 | O1-C2-O3-H10 0°; O1-C2-C4-C5 3°; C2-C4-C5-C6 76°; C7-C8-O9-H19 -166° | 2.14 |

**O=C(O)C[C@H]1CC[C@H]1OC(F)(F)F**

| conformer | shape | ΔE (kcal/mol) |
| --- | --- | --- |
| 1 | O1-C2-O3-H14 0°; O1-C2-C4-C5 4°; C2-C4-C5-C6 76°; C7-C8-O9-C10 -82°; C8-O9-C10-F11 -62° | 0.00 |
| 2 | O1-C2-O3-H14 0°; O1-C2-C4-C5 -23°; C2-C4-C5-C6 -177°; C7-C8-O9-C10 -86°; C8-O9-C10-F11 177° | 0.19 |
| 3 | O1-C2-O3-H14 0°; O1-C2-C4-C5 -4°; C2-C4-C5-C6 -172°; C7-C8-O9-C10 -96°; C8-O9-C10-F11 57° | 0.24 |
| 4 | O1-C2-O3-H14 0°; O1-C2-C4-C5 -99°; C2-C4-C5-C6 70°; C7-C8-O9-C10 -165°; C8-O9-C10-F11 65° | 0.25 |
| 5 | O1-C2-O3-H14 0°; O1-C2-C4-C5 4°; C2-C4-C5-C6 71°; C7-C8-O9-C10 -94°; C8-O9-C10-F11 178° | 1.00 |